Relaxed molecules: calculated positions (Å); atoms in no particular order

20
C6H10BrO2P
C -0.395 -1.490 2.438
H 0.075 -2.252 -1.266
H 0.607 -1.066 2.472
H -0.452 2.831 -0.613
C 1.362 1.900 -1.116
P -1.078 -1.469 0.743
H -0.375 -2.519 2.796
H 1.250 -1.662 -0.070
H -0.274 2.460 -2.319
C -0.118 2.068 -1.314
C 0.318 -2.208 -0.207
Br 2.338 3.577 -1.383
C -0.846 0.755 -1.090
C -0.777 0.321 0.367
H -1.904 0.872 -1.336
O -0.621 1.141 1.248
H 0.446 -3.231 0.143
H -0.454 -0.029 -1.736
H -1.045 -0.908 3.088
O 1.941 0.906 -0.843

Bonds of each atom but hydrogen, with their lengths:
C1: H3 1.089, P6 1.828, H7 1.090, H19 1.088
C5: C10 1.503, Br12 1.959, O20 1.182
P6: C1 1.828, C11 1.843, C14 1.854
C10: H4 1.089, C5 1.503, H9 1.090, C13 1.518
C11: H2 1.087, P6 1.843, H8 1.089, H17 1.089
Br12: C5 1.959
C13: C10 1.518, C14 1.522, H15 1.093, H18 1.089
C14: P6 1.854, C13 1.522, O16 1.214
O16: C14 1.214
O20: C5 1.182

Double bonds: C5=O20, C14=O16

SMILES: CP(C)C(=O)CCC(=O)Br

Atoms in the order of the SMILES: C11, P6, C1, C14, O16, C13, C10, C5, O20, Br12

---

26
C11H12O3
C 1.831 -0.376 -0.250
O 2.011 -0.493 -1.634
H -5.608 0.188 0.445
H -2.613 0.353 -1.493
H -4.456 1.200 -0.453
C -0.131 -0.574 1.310
C -2.389 -0.159 0.589
C -0.564 0.018 -0.972
O -3.694 -0.112 0.965
H 6.065 0.994 -0.873
C 2.527 0.885 0.289
C -1.931 0.097 -0.699
H -1.857 -0.693 2.590
H 2.452 0.885 1.376
C 0.345 -0.320 0.020
H -0.210 0.213 -1.973
C -4.638 0.207 -0.040
C -1.481 -0.495 1.596
H -4.619 -0.529 -0.845
H 2.024 -2.256 0.096
H 0.568 -0.848 2.089
O 2.438 -1.453 0.425
H 1.993 1.755 -0.089
C 3.925 0.945 -0.129
H 2.957 -0.397 -1.799
C 5.058 0.966 -0.540

Bonds of each atom but hydrogen, with their lengths:
C1: O2 1.401, C11 1.538, C15 1.511, O22 1.409
O2: C1 1.401, H25 0.965
C6: C15 1.398, C18 1.382, H21 1.082
C7: O9 1.359, C12 1.391, C18 1.397
C8: C12 1.396, C15 1.387, H16 1.080
O9: C7 1.359, C17 1.415
C11: C1 1.538, H14 1.090, H23 1.089, C24 1.460
C12: H4 1.078, C7 1.391, C8 1.396
C15: C1 1.511, C6 1.398, C8 1.387
C17: H3 1.085, H5 1.091, O9 1.415, H19 1.091
C18: C6 1.382, C7 1.397, H13 1.081
O22: C1 1.409, H20 0.961
C24: C11 1.460, C26 1.205
C26: H10 1.061, C24 1.205

Triple bond: C24#C26
Aromatic bonds: C6:C15, C6:C18, C7:C12, C7:C18, C8:C12, C8:C15

SMILES: C#CCC(O)(O)c1ccc(OC)cc1

Atoms in the order of the SMILES: C26, C24, C11, C1, O2, O22, C15, C8, C12, C7, O9, C17, C18, C6

---

26
C10H15N
C -0.993 -0.627 2.246
H 1.327 0.024 0.748
H -2.266 -0.993 -0.173
H 0.938 -2.858 0.456
H -1.716 0.159 2.035
H -0.056 -3.170 1.882
H 1.039 3.068 -4.225
H 2.268 3.678 -3.115
C -0.419 -1.239 0.970
C -0.331 2.042 0.855
H -1.504 -1.398 2.825
C 1.028 2.180 -2.316
H 2.461 2.089 -3.857
C -0.261 1.075 -0.253
C 0.501 -2.401 1.345
H 0.772 -0.725 -0.739
H -0.207 -0.199 2.870
H 1.315 -2.062 1.987
C 1.736 2.785 -3.438
H -1.172 -2.224 -0.815
H -1.288 0.858 -0.554
C 0.435 1.693 -1.388
C -1.556 -1.774 0.102
N -0.373 2.797 1.729
H -2.113 -2.538 0.645
C 0.434 -0.237 0.177

Bonds of each atom but hydrogen, with their lengths:
C1: H5 1.089, C9 1.527, H11 1.091, H17 1.091
C9: C1 1.527, C15 1.529, C23 1.527, C26 1.536
C10: C14 1.472, N24 1.156
C12: C19 1.458, C22 1.204
C14: C10 1.472, H21 1.092, C22 1.468, C26 1.546
C15: H4 1.091, H6 1.091, C9 1.529, H18 1.091
C19: H7 1.089, H8 1.088, C12 1.458, H13 1.089
C22: C12 1.204, C14 1.468
C23: H3 1.091, C9 1.527, H20 1.091, H25 1.090
N24: C10 1.156
C26: H2 1.092, C9 1.536, C14 1.546, H16 1.092

Triple bonds: C10#N24, C12#C22

C14 [C@H]: H21, C10, C26 anticlockwise seen from C22

SMILES: CC#C[C@H](C#N)CC(C)(C)C

Atoms in the order of the SMILES: C19, C12, C22, C14, C10, N24, C26, C9, C23, C1, C15

---

29
C12H14O3
H -1.447 3.192 -0.842
H 3.170 -1.580 -0.203
H 0.270 3.546 -0.879
C 1.042 -1.793 -0.155
H 0.996 -2.143 -1.175
C -1.329 0.535 -1.319
C 2.378 -1.031 1.713
H -1.006 -2.923 -1.622
C 1.220 -0.909 2.481
C 2.281 -1.474 0.403
C -1.537 -2.060 -1.219
C -0.376 2.538 0.910
H 0.602 2.135 1.176
H 0.708 1.033 -1.090
H -0.526 3.459 1.471
H -2.606 -2.195 -1.377
O -1.371 -1.920 0.174
H 3.341 -0.785 2.136
H -0.927 -1.119 2.516
C -1.091 -0.823 -1.985
C -0.017 -1.218 1.942
H -1.131 1.823 1.228
H 1.283 -0.566 3.504
H -0.080 1.753 -2.469
C -0.464 2.794 -0.589
C -0.212 1.536 -1.405
O -0.646 -0.883 -3.107
C -0.106 -1.657 0.620
O -2.419 0.740 -0.836

Bonds of each atom but hydrogen, with their lengths:
C4: H5 1.079, C10 1.396, C28 1.392
C6: C20 1.531, C26 1.502, O29 1.210
C7: C9 1.395, C10 1.386, H18 1.080
C9: C7 1.395, C21 1.384, H23 1.081
C10: H2 1.081, C4 1.396, C7 1.386
C11: H8 1.090, H16 1.089, O17 1.410, C20 1.522
C12: H13 1.091, H15 1.089, H22 1.087, C25 1.523
O17: C11 1.410, C28 1.367
C20: C6 1.531, C11 1.522, O27 1.209
C21: C9 1.384, H19 1.080, C28 1.396
C25: H1 1.090, H3 1.090, C12 1.523, C26 1.521
C26: C6 1.502, H14 1.095, H24 1.094, C25 1.521
O27: C20 1.209
C28: C4 1.392, O17 1.367, C21 1.396
O29: C6 1.210

Double bonds: C6=O29, C20=O27
Aromatic bonds: C4:C10, C4:C28, C7:C9, C7:C10, C9:C21, C21:C28

SMILES: CCCC(=O)C(=O)COc1ccccc1

Atoms in the order of the SMILES: C12, C25, C26, C6, O29, C20, O27, C11, O17, C28, C4, C10, C7, C9, C21

---

27
C12H13ClO
H 2.577 0.773 0.016
Cl -1.951 0.315 4.851
C -0.103 0.614 0.735
C 0.491 0.701 -0.634
C -0.279 -1.076 -2.343
H -2.835 1.636 2.500
H 1.470 -0.600 1.561
H -1.079 -2.779 -1.338
H -0.135 1.334 -1.267
C -1.317 1.238 1.022
H -1.821 1.799 0.246
H 2.959 -0.502 -2.104
H 0.456 -0.759 3.804
O -0.261 -0.832 -3.530
C -1.245 0.430 3.274
C -1.895 1.152 2.284
H 1.804 0.544 -2.954
C 0.815 -0.613 -1.420
H -2.237 -1.938 -2.396
C 0.526 -0.106 1.753
C 2.052 0.088 -1.998
C -0.034 -0.201 3.020
H 1.075 -1.402 -0.712
H -1.767 -1.254 -0.811
C 1.976 1.096 -0.833
C -1.423 -1.805 -1.689
H 2.182 2.143 -1.040

Bonds of each atom but hydrogen, with their lengths:
Cl2: C15 1.732
C3: C4 1.495, C10 1.395, C20 1.397
C4: C3 1.495, H9 1.092, C18 1.565, C25 1.549
C5: O14 1.212, C18 1.504, C26 1.506
C10: C3 1.395, H11 1.082, C16 1.391
O14: C5 1.212
C15: Cl2 1.732, C16 1.387, C22 1.389
C16: H6 1.079, C10 1.391, C15 1.387
C18: C4 1.565, C5 1.504, C21 1.535, H23 1.092
C20: C3 1.397, H7 1.083, C22 1.388
C21: H12 1.087, H17 1.088, C18 1.535, C25 1.542
C22: H13 1.080, C15 1.389, C20 1.388
C25: H1 1.089, C4 1.549, C21 1.542, H27 1.087
C26: C5 1.506, H8 1.091, H19 1.086, H24 1.092

Double bond: C5=O14
Aromatic bonds: C3:C10, C3:C20, C10:C16, C15:C16, C15:C22, C20:C22

SMILES: CC(=O)[C@H]1CC[C@@H]1c1ccc(Cl)cc1

Atoms in the order of the SMILES: C26, C5, O14, C18, C21, C25, C4, C3, C20, C22, C15, Cl2, C16, C10

---

21
C6H11NO3
H 1.891 -0.104 3.349
H 1.045 1.322 -2.647
C 0.448 0.966 2.228
H -1.631 -0.316 1.124
O 0.384 0.188 1.128
H -0.207 -2.795 -2.256
C 0.460 1.186 -1.744
N -1.378 -1.737 -0.862
H 2.583 0.954 2.129
C 1.796 0.871 2.875
H -1.222 1.198 0.303
H -0.372 1.890 -1.750
H -1.502 -1.845 -2.972
O -0.005 -0.159 -1.790
H 1.088 1.359 -0.873
H -1.884 -3.335 -2.087
C -1.237 -2.464 -2.114
C -0.903 0.173 0.486
H 1.892 1.649 3.624
O -0.477 1.628 2.620
C -0.774 -0.628 -0.773

Bonds of each atom but hydrogen, with their lengths:
C3: O5 1.349, C10 1.498, O20 1.203
O5: C3 1.349, C18 1.438
C7: H2 1.084, H12 1.090, O14 1.424, H15 1.088
N8: C17 1.455, C21 1.266
C10: H1 1.088, C3 1.498, H9 1.088, H19 1.084
O14: C7 1.424, C21 1.359
C17: H6 1.091, N8 1.455, H13 1.091, H16 1.085
C18: H4 1.085, O5 1.438, H11 1.089, C21 1.498
O20: C3 1.203
C21: N8 1.266, O14 1.359, C18 1.498

Double bonds: C3=O20, N8=C21

N8=C21 Z: C17 and O14 on the same side

SMILES: C/N=C(/COC(C)=O)OC

Atoms in the order of the SMILES: C17, N8, C21, C18, O5, C3, C10, O20, O14, C7

---

21
C8H11BrO
C -1.467 -1.091 -0.263
C 1.112 0.867 -1.086
C 1.831 -0.208 -0.365
C -2.207 -1.950 0.728
H -1.966 0.805 0.568
C 2.499 -0.019 0.768
C -0.358 1.097 -0.828
C -1.067 0.291 0.218
H 2.610 0.935 1.259
H -2.476 -2.896 0.270
H 1.399 0.962 -2.125
H -0.944 1.315 -1.709
H -3.103 -1.436 1.078
H 0.836 2.232 0.651
O -1.194 -1.483 -1.375
Br 3.356 -1.428 1.683
H 1.784 -1.199 -0.799
C 0.653 2.129 -0.410
H 0.716 3.049 -0.969
H -0.436 0.159 1.103
H -1.577 -2.130 1.600

Bonds of each atom but hydrogen, with their lengths:
C1: C4 1.506, C8 1.517, O15 1.210
C2: C3 1.481, C7 1.510, H11 1.082, C18 1.503
C3: C2 1.481, C6 1.329, H17 1.083
C4: C1 1.506, H10 1.085, H13 1.091, H21 1.091
C6: C3 1.329, H9 1.079, Br16 1.886
C7: C2 1.510, C8 1.499, H12 1.080, C18 1.504
C8: C1 1.517, H5 1.093, C7 1.499, H20 1.095
O15: C1 1.210
Br16: C6 1.886
C18: C2 1.503, C7 1.504, H14 1.082, H19 1.078

Double bonds: C1=O15, C3=C6

C3=C6 E: C2 and Br16 on opposite sides

SMILES: CC(=O)C[C@H]1C[C@H]1/C=C/Br

Atoms in the order of the SMILES: C4, C1, O15, C8, C7, C18, C2, C3, C6, Br16

---

25
C7H13NO4
H 3.268 -0.134 -2.010
C -1.262 -0.317 -0.904
H 0.180 -1.931 -1.069
H -0.771 3.260 0.691
C 0.513 -0.304 2.338
H 2.695 -1.359 -0.852
C -1.114 -0.098 0.615
O -2.213 1.601 1.910
H 2.403 -1.595 -2.568
O 1.110 1.090 -1.564
C -1.386 1.370 1.039
H -2.470 -0.286 1.922
H -1.449 0.633 -1.401
C -0.068 -0.991 -1.559
H 1.539 -0.636 2.459
N -0.639 2.300 0.432
H -2.147 -0.936 -1.038
H -0.318 -1.235 -2.597
C 2.475 -0.840 -1.786
O 0.216 -0.430 0.956
H 0.013 2.046 -0.298
H -0.148 -0.929 2.935
C 1.166 -0.124 -1.620
O -2.026 -0.888 1.301
H 0.430 0.734 2.670

Bonds of each atom but hydrogen, with their lengths:
C2: C7 1.542, H13 1.088, C14 1.520, H17 1.088
C5: H15 1.085, O20 1.419, H22 1.088, H25 1.093
C7: C2 1.542, C11 1.552, O20 1.413, O24 1.388
O8: C11 1.223
O10: C23 1.217
C11: C7 1.552, O8 1.223, N16 1.338
C14: C2 1.520, H3 1.089, H18 1.095, C23 1.509
N16: H4 1.003, C11 1.338, H21 1.011
C19: H1 1.085, H6 1.091, H9 1.089, C23 1.501
O20: C5 1.419, C7 1.413
C23: O10 1.217, C14 1.509, C19 1.501
O24: C7 1.388, H12 0.972

Double bonds: O8=C11, O10=C23

SMILES: CO[C@](O)(CCC(C)=O)C(N)=O

Atoms in the order of the SMILES: C5, O20, C7, O24, C2, C14, C23, C19, O10, C11, N16, O8